# Conformers (calculated, isolated molecules, atoms numbered as in the SMILES, hydrogens last, ±0.4 kJ/mol)

## C=Cc1nc(Nc2cnns2)c(C#N)s1

conformer: shape | relative energy (kJ/mol)
- 1: C1-C2-C3-N4 0°; N4-C5-N6-C7 0°; C5-N6-C7-C8 -180° | 0.00
- 2: C1-C2-C3-N4 179°; N4-C5-N6-C7 0°; C5-N6-C7-C8 -180° | 2.08
- 3: C1-C2-C3-N4 0°; N4-C5-N6-C7 -1°; C5-N6-C7-C8 0° | 9.49
- 4: C1-C2-C3-N4 180°; N4-C5-N6-C7 -1°; C5-N6-C7-C8 0° | 10.32
- 5: C1-C2-C3-N4 176°; N4-C5-N6-C7 -144°; C5-N6-C7-C8 -168° | 21.87

## CN(C)COCOCc1ccncc1

- 1: C1-N2-C4-O5 -65°; N2-C4-O5-C6 172°; C4-O5-C6-O7 -69°; O5-C6-O7-C8 -64°; C6-O7-C8-C9 -179° | 0.00
- 2: C1-N2-C4-O5 -68°; N2-C4-O5-C6 -72°; C4-O5-C6-O7 -71°; O5-C6-O7-C8 -65°; C6-O7-C8-C9 -70° | 1.14
- 3: C1-N2-C4-O5 -68°; N2-C4-O5-C6 -101°; C4-O5-C6-O7 61°; O5-C6-O7-C8 67°; C6-O7-C8-C9 -172° | 6.57
- 4: C1-N2-C4-O5 64°; N2-C4-O5-C6 173°; C4-O5-C6-O7 -171°; O5-C6-O7-C8 67°; C6-O7-C8-C9 -85° | 10.72
- 5: C1-N2-C4-O5 -65°; N2-C4-O5-C6 -165°; C4-O5-C6-O7 -68°; O5-C6-O7-C8 -177°; C6-O7-C8-C9 75° | 10.98

## CCNC(=O)CN

- 1: C1-C2-N3-C4 -82°; C2-N3-C4-O5 -4°; N3-C4-C6-N7 12°; C4-C6-N7-H16 86° | 0.00
- 2: C1-C2-N3-C4 83°; C2-N3-C4-O5 1°; N3-C4-C6-N7 16°; C4-C6-N7-H16 86° | 0.43
- 3: C1-C2-N3-C4 -179°; C2-N3-C4-O5 -1°; N3-C4-C6-N7 14°; C4-C6-N7-H16 -156° | 2.62
- 4: C1-C2-N3-C4 82°; C2-N3-C4-O5 4°; N3-C4-C6-N7 -179°; C4-C6-N7-H16 58° | 8.27
- 5: C1-C2-N3-C4 162°; C2-N3-C4-O5 -4°; N3-C4-C6-N7 178°; C4-C6-N7-H16 -59° | 10.40

## CC(=O)N/C=C/C=C/C=C/Cl

- 1: C1-C2-N4-C5 -178°; C2-N4-C5-C6 180°; C5-C6-C7-C8 180°; C7-C8-C9-C10 180° | 0.00
- 2: C1-C2-N4-C5 0°; C2-N4-C5-C6 -180°; C5-C6-C7-C8 -180°; C7-C8-C9-C10 180° | 5.70
- 3: C1-C2-N4-C5 -177°; C2-N4-C5-C6 -1°; C5-C6-C7-C8 179°; C7-C8-C9-C10 179° | 7.22
- 4: C1-C2-N4-C5 178°; C2-N4-C5-C6 178°; C5-C6-C7-C8 -27°; C7-C8-C9-C10 180° | 13.02
- 5: C1-C2-N4-C5 -178°; C2-N4-C5-C6 -179°; C5-C6-C7-C8 -179°; C7-C8-C9-C10 32° | 13.38